Bond strengths (computed, gas phase, 298.15 K, ±2 kJ/mol)

C#CCC(=O)N(C)CC1CC1

bond: radicals formed; bond dissociation enthalpy (kJ/mol)
C-C: C#C[CH2] + CN([C]=O)CC1CC1; 305
C-N: C#CCC(=O)[N]C + [CH2]C1CC1; 367
C-H: C#C[CH]C(=O)N(C)CC1CC1 + [H] (hydrogen atom); 367
C-N: C#CCC(=O)[N]CC1CC1 + [CH3] (methyl radical); 373
C-N: C#CC[C]=O + C[N]CC1CC1; 385
C-H: C#CCC(=O)N(C)[CH]C1CC1 + [H] (hydrogen atom); 385
C-H: C#CCC(=O)N([CH2])CC1CC1 + [H] (hydrogen atom); 387
C-C: C#CCC(=O)N([CH2])C + [CH]1CC1; 387
C-H: C#CCC(=O)N(C)C[C]1CC1 + [H] (hydrogen atom); 445
C-H: C#CCC(=O)N(C)CC1[CH]C1 + [H] (hydrogen atom); 456
C-C: [C]#C + [CH2]C(=O)N(C)CC1CC1; 505
C-H: [C]#CCC(=O)N(C)CC1CC1 + [H] (hydrogen atom); 558

COC(=O)CC(O)=CCC#N

C-H: COC(=O)CC(O)=C[CH]C#N + [H] (hydrogen atom); 330
C-H: COC(=O)[CH]C(O)=CCC#N + [H] (hydrogen atom); 332
C-C: CO[C]=O + [CH2]C(O)=CCC#N; 347
O-H: COC(=O)CC([O])=CCC#N + [H] (hydrogen atom); 361
C-O: [CH3] (methyl radical) + N#CCC=C(O)CC([O])=O; 384
C-C: [CH]=C(O)CC(=O)OC + [CH2]C#N; 412
C-H: [CH2]OC(=O)CC(O)=CCC#N + [H] (hydrogen atom); 420
C-C: [CH2]C(=O)OC + N#CCC=[C]O; 422
C-O: C[O] (methoxy radical) + N#CCC=C(O)C[C]=O; 431
C-C: [CH2]C=C(O)CC(=O)OC + [C]#N; 440
C-O: COC(=O)C[C]=CCC#N + [OH] (hydroxyl radical); 477
C-H: COC(=O)CC(O)=[C]CC#N + [H] (hydrogen atom); 480

FCOCF

C-O: [CH2]F + [O]CF; 381
C-H: F[CH]OCF + [H] (hydrogen atom); 423
C-F: [F] (fluorine atom) + [CH2]OCF; 487

NCS(=O)(=O)NCCO

C-S: [CH2]N + O=[S](=O)NCCO; 289
N-S: NC[S](=O)=O + [NH]CCO; 303
C-C: [CH2]NS(=O)(=O)CN + [CH2]O; 351
C-N: [NH2] (amino radical) + [CH2]S(=O)(=O)NCCO; 377
C-N: [NH]S(=O)(=O)CN + [CH2]CO; 378
C-H: N[CH]S(=O)(=O)NCCO + [H] (hydrogen atom); 382
C-H: NCS(=O)(=O)NC[CH]O + [H] (hydrogen atom); 392
C-H: NCS(=O)(=O)N[CH]CO + [H] (hydrogen atom); 399
C-O: [CH2]CNS(=O)(=O)CN + [OH] (hydroxyl radical); 402
N-H: NCS(=O)(=O)[N]CCO + [H] (hydrogen atom); 418
N-H: [NH]CS(=O)(=O)NCCO + [H] (hydrogen atom); 434
O-H: NCS(=O)(=O)NCC[O] + [H] (hydrogen atom); 444

CC(CC#N)N(C)C

C-C: C[CH]N(C)C + [CH2]C#N; 312
C-N: C[N]C(C)CC#N + [CH3] (methyl radical); 321
C-N: C[CH]CC#N + C[N]C; 328
C-C: [CH3] (methyl radical) + CN(C)[CH]CC#N; 340
C-H: [CH2]N(C)C(C)CC#N + [H] (hydrogen atom); 388
C-H: CC([CH]C#N)N(C)C + [H] (hydrogen atom); 388
C-H: C[C](CC#N)N(C)C + [H] (hydrogen atom); 388
C-H: [CH2]C(CC#N)N(C)C + [H] (hydrogen atom); 427
C-C: [CH2]C(C)N(C)C + [C]#N; 507

C#Cc1nc(CC)c[nH]1

C-C: C#Cc1nc([CH2])c[nH]1 + [CH3] (methyl radical); 332
C-H: C#Cc1nc([CH]C)c[nH]1 + [H] (hydrogen atom); 371
N-H: C#CC1=NC(CC)=C[N]1 + [H] (hydrogen atom); 383
C-H: C#Cc1nc(C[CH2])c[nH]1 + [H] (hydrogen atom); 427
C-C: C#Cc1n[c]c[nH]1 + [CH2]C (ethyl radical); 455
C-H: C#Cc1nc(CC)[c][nH]1 + [H] (hydrogen atom); 503
C-H: [C]#Cc1nc(CC)c[nH]1 + [H] (hydrogen atom); 528
C-C: [C]#C + CCc1c[nH][c]n1; 598

O=C(O)CC=CS

C-C: O=[C]O + [CH2]C=CS; 315
C-H: O=C(O)[CH]C=CS + [H] (hydrogen atom); 330
S-H: O=C(O)CC=C[S] + [H] (hydrogen atom); 335
C-S: [CH]=CCC(=O)O + [SH] (sulfanyl radical); 364
C-C: [CH2]C(=O)O + [CH]=CS; 406
C-H: O=C(O)CC=[C]S + [H] (hydrogen atom); 440
C-H: O=C(O)C[C]=CS + [H] (hydrogen atom); 457
C-O: O=[C]CC=CS + [OH] (hydroxyl radical); 458
O-H: [O]C(=O)CC=CS + [H] (hydrogen atom); 460

C#CCC(Cl)CCC(C)(C)C

C-C: C#C[CH2] + CC(C)(C)CC[CH]Cl; 324
C-C: C#CCC(Cl)C[CH2] + C[C](C)C (tert-butyl radical); 361
C-C: C#CCC(Cl)CC[C](C)C + [CH3] (methyl radical); 362
C-Cl: C#CC[CH]CCC(C)(C)C + [Cl] (chlorine atom); 362
C-C: C#CC[CH]Cl + [CH2]CC(C)(C)C; 373
C-H: C#C[CH]C(Cl)CCC(C)(C)C + [H] (hydrogen atom); 375
C-C: C#CCC([CH2])Cl + [CH2]C(C)(C)C; 376
C-H: C#CC[C](Cl)CCC(C)(C)C + [H] (hydrogen atom); 406
C-H: C#CCC(Cl)[CH]CC(C)(C)C + [H] (hydrogen atom); 406
C-H: C#CCC(Cl)C[CH]C(C)(C)C + [H] (hydrogen atom); 417
C-H: C#CCC(Cl)CCC([CH2])(C)C + [H] (hydrogen atom); 428
C-C: [C]#C + [CH2]C(Cl)CCC(C)(C)C; 522
C-H: [C]#CCC(Cl)CCC(C)(C)C + [H] (hydrogen atom); 560